Vibrations, calculated (isolated molecules, harmonic):

CS(=O)(=O)c1nc([N+](=O)[O-])c[nH]1, C4H5N3O4S:

Vibrational wavenumbers, cm⁻¹: 38, 63, 100, 111, 202, 205, 236, 277, 320, 328, 414, 474, 506, 551, 592, 611, 671, 712, 765, 788, 834, 834, 966, 982, 994, 1010, 1106, 1170, 1211, 1302, 1357, 1383, 1391, 1402, 1454, 1457, 1462, 1515, 1566, 1611, 3062, 3170, 3182, 3305, 3628
Zero-point energy: 295.0 kJ/mol
Entropy at 298.15 K (vibrations below 60 cm^-1 counted as 60): 436.3 J/(mol K)
Rotational constants (GHz): 2.154, 0.459, 0.412

CSc1c[nH]c(CO)n1, C5H8N2OS:

Vibrational wavenumbers, cm⁻¹: 42, 50, 113, 155, 178, 213, 320, 332, 354, 417, 539, 583, 663, 691, 732, 757, 766, 971, 979, 982, 996, 1006, 1080, 1103, 1198, 1208, 1242, 1351, 1360, 1369, 1412, 1471, 1478, 1495, 1510, 1541, 1589, 3053, 3064, 3113, 3148, 3159, 3289, 3664, 3839
Zero-point energy: 350.3 kJ/mol
Entropy at 298.15 K (vibrations below 60 cm^-1 counted as 60): 408.0 J/(mol K)
Rotational constants (GHz): 3.998, 0.700, 0.629

CSc1c[nH]c(N(C)C)n1, C6H11N3S:

Vibrational wavenumbers, cm⁻¹: 36, 55, 109, 139, 160, 183, 198, 223, 284, 341, 355, 373, 432, 476, 537, 651, 658, 723, 732, 745, 945, 975, 978, 995, 1035, 1083, 1097, 1128, 1178, 1206, 1224, 1269, 1301, 1350, 1380, 1448, 1471, 1473, 1480, 1494, 1495, 1507, 1511, 1519, 1568, 1629, 2986, 3003, 3051, 3085, 3105, 3133, 3145, 3155, 3168, 3290, 3692
Zero-point energy: 454.4 kJ/mol
Entropy at 298.15 K (vibrations below 60 cm^-1 counted as 60): 439.1 J/(mol K)
Rotational constants (GHz): 2.634, 0.640, 0.542

CSc1c[nH]c(OC(C)=O)n1, C6H8N2O2S:

Vibrational wavenumbers, cm⁻¹: 40, 49, 69, 96, 122, 151, 179, 238, 304, 335, 372, 421, 506, 584, 621, 629, 672, 717, 732, 755, 765, 934, 972, 980, 997, 1023, 1065, 1073, 1104, 1200, 1247, 1275, 1348, 1354, 1415, 1472, 1479, 1486, 1494, 1506, 1553, 1583, 1803, 3053, 3069, 3145, 3148, 3158, 3188, 3292, 3649
Zero-point energy: 373.4 kJ/mol
Entropy at 298.15 K (vibrations below 60 cm^-1 counted as 60): 449.9 J/(mol K)
Rotational constants (GHz): 3.032, 0.443, 0.399

CSc1nc(C(C)(C)C)c[nH]1, C8H14N2S:

Vibrational wavenumbers, cm⁻¹: 30, 55, 113, 117, 151, 214, 226, 239, 283, 290, 305, 328, 342, 376, 434, 456, 476, 528, 615, 672, 726, 743, 758, 845, 948, 956, 964, 977, 986, 988, 1011, 1049, 1054, 1109, 1184, 1212, 1249, 1261, 1332, 1344, 1359, 1394, 1397, 1424, 1459, 1464, 1482, 1484, 1495, 1496, 1506, 1508, 1514, 1530, 1607, 3026, 3027, 3032, 3065, 3101, 3104, 3104, 3109, 3121, 3124, 3165, 3170, 3284, 3673
Zero-point energy: 557.3 kJ/mol
Entropy at 298.15 K (vibrations below 60 cm^-1 counted as 60): 459.0 J/(mol K)
Rotational constants (GHz): 1.952, 0.553, 0.477

CSc1nc(C(F)(F)F)c[nH]1, C5H5F3N2S:

Vibrational wavenumbers, cm⁻¹: 33, 55, 110, 111, 156, 210, 238, 331, 357, 406, 431, 515, 531, 557, 604, 679, 730, 739, 756, 790, 968, 982, 990, 1012, 1107, 1152, 1192, 1196, 1228, 1352, 1362, 1399, 1444, 1465, 1483, 1529, 1633, 3068, 3169, 3174, 3296, 3669
Zero-point energy: 276.4 kJ/mol
Entropy at 298.15 K (vibrations below 60 cm^-1 counted as 60): 429.7 J/(mol K)
Rotational constants (GHz): 2.114, 0.525, 0.455